Isomers (calculated, isolated molecules, 298.15 K)

**C15H20N4O2S (±4 kJ/mol)**

| isomer | relative enthalpy (kJ/mol) |
| --- | --- |
| NCC1(S(=O)(=O)Nc2ccc3ncncc3c2)CCCCC1 | 0.0 |
| C#C[C@H]1C[C@@H]2NC[C@H](SCc3nnco3)C[C@@]23CCN[C@@]13O | 268.0 |
| O=C(C1CC1)[C@H](c1cnnnc1)[C@@H](O)[C@]12CCS[C@H]1CCN2 | 297.1 |
| CN1[C@H](C#C[C@H]2CCNS2)C[C@H]2N[C@H](O)[C@H]3OC[C@H](C#N)[C@]231 | 382.4 |

**C14H25NS3 (±1.2 kJ/mol)**

| isomer | relative enthalpy (kJ/mol) |
| --- | --- |
| C1CC[C@H]2CCCN[C@@]2(SC[C@H]2CCCS2)SC1 | 0.0 |
| C1CC[C@H]2CCCN[C@]2(SC[C@H]2CCCS2)SC1 | 0.1 |
| C1CC[C@H]2CCCN[C@]2(SC[C@@H]2CCCS2)SC1 | 6.3 |
| C1CC[C@H]2CCCN[C@@]2(SC[C@@H]2CCCS2)SC1 | 10.4 |

**C5H8BrN (±0.7 kJ/mol)**

| isomer | relative enthalpy (kJ/mol) |
| --- | --- |
| C=C(Br)/C=C/CN | 0.0 |
| C=C(Br)/C=C\CN | 14.8 |